Heats of reaction, computed (gas phase, 298.15 K, ±0.7 kcal/mol)

reaction,type,heat of reaction (kcal/mol)
CC(=O)Nc1cc(S)ccn1 + chlorine (ClCl) ⇌ O=C(CCl)Nc1cc(S)ccn1 + hydrogen chloride (Cl),chlorination of a saturated carbon,-26.1
CC(=O)Nc1cc(S)ccn1 + nitric acid (O[N+](=O)[O-]) ⇌ CC(=O)Nc1cc(S)c([N+](=O)[O-])cn1 + water (O),nitration of the aromatic ring with nitric acid,-27.3
CC(=O)Nc1cc(S)ccn1 + chlorine (ClCl) ⇌ CC(=O)Nc1cc(S)c(Cl)cn1 + hydrogen chloride (Cl),chlorination of the aromatic ring,-28.0
CC(=O)Nc1cc(S)ccn1 + chlorine (ClCl) ⇌ CC(=O)Nc1cc(S)cc(Cl)n1 + hydrogen chloride (Cl),chlorination of the aromatic ring,-30.4
CC(=O)Nc1cc(S)ccn1 + nitric acid (O[N+](=O)[O-]) ⇌ CC(=O)Nc1nccc(S)c1[N+](=O)[O-] + water (O),nitration of the aromatic ring with nitric acid,-20.0
CC(=O)Nc1cc(S)ccn1 + methane (C) ⇌ ethane (CC) + O=CNc1cc(S)ccn1,exchange of groups with methane,9.0
CC(=O)Nc1cc(S)ccn1 + water (O) ⇌ acetic acid (CC(=O)O) + Nc1cc(S)ccn1,hydrolysis of the C(=O)-N bond,1.9